# Reaction enthalpies from bond strengths (calculated, isolated molecules, 298.15 K, bond dissociation enthalpies in kJ/mol, from a machine-learned potential, ±1.9 kJ/mol)

COCC[SiH3] + N (ammonia) → COC(N)C[SiH3] + [H][H] (hydrogen)
Broken: C-H in COCC[SiH3] 393, N-H in N (ammonia) 449
Formed: C-N in COC(N)C[SiH3] 365, H-H in [H][H] (hydrogen) 435
ΔH = 842 - 800 = 42 kJ/mol

COOCCC(C)(C)C + C (methane) → CC (ethane) + CC(C)(C)CCOO
Broken: C-O in COOCCC(C)(C)C 276, C-H in C (methane) 438
Formed: C-C in CC (ethane) 377, O-H in CC(C)(C)CCOO 355
ΔH = 714 - 732 = -18 kJ/mol